# Effects of one substituent, computed (gas phase, 298.15 K, machine-learned potential, ±3 kJ/mol)

## Bond dissociation enthalpy

| substituent | molecule | product | bond dissociation enthalpy (kJ/mol) |
| --- | --- | --- | --- |
| methoxycarbonyl | COC(=O)CCCC=[N+]=[N-] | COC(=O)[CH]CCC=[N+]=[N-] + [H] | 396 |
| nitro | [N-]=[N+]=CCCC[N+](=O)[O-] | [N-]=[N+]=CCC[CH][N+](=O)[O-] + [H] | 406 |
| bromo | [N-]=[N+]=CCCCBr | [N-]=[N+]=CCC[CH]Br + [H] | 415 |
| methylsulfonyl | CS(=O)(=O)CCCC=[N+]=[N-] | CS(=O)(=O)[CH]CCC=[N+]=[N-] + [H] | 422 |
| H | CCCC=[N+]=[N-] | [CH2]CCC=[N+]=[N-] + [H] | 425 |

## Hydrolysis of the C(=O)-O bond with O

| substituent | molecule | product | reaction enthalpy (kJ/mol) |
| --- | --- | --- | --- |
| acetamido | CC(=O)NC(N)C(=O)OCCc1ccccc1 | CC(=O)NC(N)C(=O)O + OCCc1ccccc1 | 5 |
| acetyl | CC(=O)C(N)C(=O)OCCc1ccccc1 | CC(=O)C(N)C(=O)O + OCCc1ccccc1 | 10 |
| hydroxy | NC(O)C(=O)OCCc1ccccc1 | NC(O)C(=O)O + OCCc1ccccc1 | 15 |
| ethyl | CCC(N)C(=O)OCCc1ccccc1 | CCC(N)C(=O)O + OCCc1ccccc1 | 16 |
| methyl | CC(N)C(=O)OCCc1ccccc1 | CC(N)C(=O)O + OCCc1ccccc1 | 17 |